Torsional profiles (calculated, gas phase, the rest relaxed at each angle, atoms numbered as in the SMILES, hydrogens last, ±0.004 eV)

O=C1OCC[C@@H]1c1ccccc1

| C5-C6-C7-C8 angle (degrees) | torsional energy (eV) |
| --- | --- |
| 0 | 0.023 |
| 60 | 0.036 |
| 120 | 0.006 |
| 180 | 0.023 |
| 240 | 0.037 |
| 300 | 0.006 |

N#Cc1ccc(CF)s1

| C5-C6-C7-F8 angle (degrees) | torsional energy (eV) |
| --- | --- |
| 0 | 0.038 |
| 60 | 0.030 |
| 120 | 0.004 |
| 180 | 0.047 |
| 240 | 0.004 |
| 300 | 0.030 |

C[C@@H](O)c1cccs1

| C1-C2-C4-C5 angle (degrees) | torsional energy (eV) |
| --- | --- |
| 0 | 0.070 |
| 60 | 0.061 |
| 120 | 0.000 |
| 180 | 0.089 |
| 240 | 0.048 |
| 300 | 0.036 |